(BaO)4 clusters (±0.5 kcal/mol), calculated

| isomer | shape | neighbours per atom | relative energy (kcal/mol) |
| --- | --- | --- | --- |
| A | round | 3.0 | 0 |
| B | long | 2.5 | 51 |
| C | flat | 2.5 | 54 |
| D | compact | 2.5 | 59 |
| E | flattened | 2.5 | 60 |
| F | compact | 2.5 | 63 |

Isomer A (Å):
atom,x,y,z
Ba,-1.690,1.050,6.872
O,0.024,-0.268,5.812
Ba,-0.642,0.086,3.527
O,-2.116,1.667,4.585
O,-0.010,2.757,6.633
Ba,1.803,1.352,5.903
O,0.894,1.927,3.750
Ba,-0.680,3.596,4.480

Neighbours:
Ba: 4 with 3 O
O: 4 with 3 Ba

Isomer B (Å):
O (-0.44, -0.55, 1.24); O (-0.73, 3.48, -0.46); O (-0.92, 0.75, -1.67); Ba (-1.78, -1.34, -0.66); O (-0.63, -3.28, 0.03); Ba (0.43, 1.54, 0.23); Ba (-1.79, 2.84, -2.24); Ba (0.43, -2.64, 1.81)

Neighbours:
Ba: 2 with 3 O, 2 with 2 O
O: 2 with 3 Ba, 2 with 2 Ba

Isomer C (Å):
atom,x,y,z
Ba,-0.001,0.227,0.708
O,0.002,0.463,3.032
Ba,-0.002,-0.047,5.498
O,0.012,0.455,7.850
O,-0.005,2.390,0.746
Ba,-0.002,2.898,3.097
O,0.003,2.390,5.567
Ba,0.018,2.618,7.893

Neighbours:
Ba: 2 with 2 O, 2 with 3 O
O: 2 with 3 Ba, 2 with 2 Ba